Calculated tautomeric equilibria (isolated molecules, 298.15 K, from a machine-learned potential, ±1.7 kJ/mol)

tautomer A: tautomer B | ΔH (A to B) (kJ/mol) | ΔG (A to B) (kJ/mol)
CC(=O)OC=CC=CO: C=C(O)OC=CC=CO | 109 | 111
CC(=O)OC=CC=CO: C=C(O)OC=CCC=O | 93 | 92
CC(=O)OC=CC=CO: CC(=O)OC=CCC=O | -15 | -18
CC(C)(C)C(=O)CC=O: CC(C)(C)C(=O)C=CO | -18 | -13
CC(C)(C)C(=O)CC=O: CC(C)(C)C(O)=CC=O | -18 | -11
C=CC(C=O)C1CO1: C=CC(=CO)C1CO1 | -9 | -4
SC=CC1CCC1: S=CCC1CCC1 | 5 | 7